**Calculated conformers of CN[C@@H]1C[C@H](O)CC[C@@H]1OCc1ccnnn1 (gas phase, atoms numbered as in the SMILES, hydrogens last, ±0.1 kcal/mol)**

conformer: shape | relative energy (kcal/mol)
1: C1-N2-C3-C4 -70°; C4-C5-O6-H26 57°; C8-C9-O10-C11 75°; C9-O10-C11-C12 77°; O10-C11-C12-C13 7°; N2 on C3 equatorial; O6 on C5 equatorial; O10 on C9 axial | 0.00
2: C1-N2-C3-C4 -65°; C4-C5-O6-H26 -179°; C8-C9-O10-C11 86°; C9-O10-C11-C12 -174°; O10-C11-C12-C13 3°; N2 on C3 equatorial; O6 on C5 equatorial; O10 on C9 axial | 0.66
3: C1-N2-C3-C4 -158°; C4-C5-O6-H26 59°; C8-C9-O10-C11 154°; C9-O10-C11-C12 109°; O10-C11-C12-C13 30°; N2 on C3 equatorial; O6 on C5 equatorial; O10 on C9 axial | 1.60
4: C1-N2-C3-C4 -75°; C4-C5-O6-H26 52°; C8-C9-O10-C11 146°; C9-O10-C11-C12 144°; O10-C11-C12-C13 104°; N2 on C3 equatorial; O6 on C5 equatorial; O10 on C9 axial; hydrogen bond N2-H···N17 2.26 Å | 2.22
5: C1-N2-C3-C4 -66°; C4-C5-O6-H26 -178°; C8-C9-O10-C11 105°; C9-O10-C11-C12 75°; O10-C11-C12-C13 -112°; N2 on C3 equatorial; O6 on C5 equatorial; O10 on C9 axial | 2.77